Calculated reaction enthalpies from bond strengths (isolated molecules, 298.15 K, bond dissociation enthalpies in kJ/mol, ±2 kJ/mol)

C#CCC(CC(F)F)N=O + water, O → O=NC(O)CC(F)F + propyne, C#CC: ΔH 20 kJ/mol
  broken: C-C in C#CCC(CC(F)F)N=O 200, O-H in water, O 496
  formed: C-O in O=NC(O)CC(F)F 293, C-H in propyne, C#CC 383